## Computed enthalpies of isomers (gas phase, 298.15 K)

### C5H5BO4 (±0.02 eV)

| isomer | ΔH relative to the lowest isomer listed (eV) |
| --- | --- |
| O=Cc1ccc(B(O)O)o1 | 0.000 |
| O=c1ccoc(B(O)O)c1 | 0.023 |

### C10H18ClN5O2S (±0.013 eV)

| isomer | ΔH relative to the lowest isomer listed (eV) |
| --- | --- |
| NS(=O)(=O)[C@@H]1CCC[C@H](CNCn2nccc2Cl)N1 | 0.000 |
| NS(=O)(=O)[C@@H]1CCC[C@@H](CNCn2nccc2Cl)N1 | 0.017 |

### C7H15NO3S (±0.01 eV)

| isomer | ΔH relative to the lowest isomer listed (eV) |
| --- | --- |
| CCOCO[C@@]1(C)CO[C@H](N)S1 | 0.049 |
| CCOCO[C@@]1(C)CO[C@@H](N)S1 | 0.000 |

### C15H15NO (±0.03 eV)

| isomer | ΔH relative to the lowest isomer listed (eV) |
| --- | --- |
| NC(=O)Cc1cccc(Cc2ccccc2)c1 | 0.000 |
| CCc1cc(Cc2ccccc2)cc(C=O)n1 | 0.802 |

### C8H12O2S (±0.009 eV)

| isomer | ΔH relative to the lowest isomer listed (eV) |
| --- | --- |
| CC(=O)C[C@@H]1C=C([S@@](C)=O)C1 | 0.004 |
| CC(=O)C[C@@H]1C=C([S@](C)=O)C1 | 0.000 |

### C6H8N2O3 (±0.02 eV)

| isomer | ΔH relative to the lowest isomer listed (eV) |
| --- | --- |
| C=C(C)CC(=O)/N=C\[N+](=O)[O-] | 5.006 |
| CN(C)c1coc(C(=O)O)n1 | 1.606 |
| CC(=O)COC(=O)CC=[N+]=[N-] | 2.857 |
| N#C[C@@H](CC(N)=O)CC(=O)O | 0.183 |
| COCC(=O)O/N=C\CC#N | 3.753 |
| O=c1cc(CCO)[nH]c(=O)[nH]1 | 0.000 |
| COC(=O)c1cc(CN)on1 | 2.662 |
| C#CCC(=O)N(C)C[N+](=O)[O-] | 5.478 |

### C10H11F3N2O5 (±0.04 eV)

| isomer | ΔH relative to the lowest isomer listed (eV) |
| --- | --- |
| CC(=O)c1onnc1O[C@@]1(C(C)C)O[C@H]1OC(F)(F)F | 0.000 |
| C#CO/C(=N\O)[C@@]1(C(N)=O)OCC[C@@H]1[C@@H](O)C(F)(F)F | 0.753 |

### C5H6ClN3O2 (±0.02 eV)

| isomer | ΔH relative to the lowest isomer listed (eV) |
| --- | --- |
| OCc1nncc(Cl)c1NO | 1.979 |
| [N-]=[N+]=NC(=O)[C@@H]1C[C@@H](Cl)CO1 | 1.002 |
| O=C(CCO)c1[nH]nnc1Cl | 0.392 |
| OC/C(=N/O)c1cnc(Cl)[nH]1 | 0.804 |
| NNCC(=O)c1nc(Cl)co1 | 0.988 |
| Nc1noc(C/C=N\O)c1Cl | 2.127 |
| CC(=O)CNc1noc(Cl)n1 | 0.422 |
| CC(=O)NCc1noc(Cl)n1 | 0.000 |